Bond strengths, calculated (gas phase, 298.15 K, some bonds left out, machine-learned potential, ±0.02 eV)

Cc1cnnc(S)n1:

bond: radicals formed | bond dissociation enthalpy (eV)
C-C: methyl radical, [CH3] + Sc1n[c]cnn1 | 4.328
C-S: Cc1cnn[c]n1 + sulfanyl radical, [SH] | 3.808
C-H: [CH2]c1cnnc(S)n1 + hydrogen atom, [H] | 3.976
C-H: Cc1[c]nnc(S)n1 + hydrogen atom, [H] | 4.722
S-H: Cc1cnnc([S])n1 + hydrogen atom, [H] | 3.921

NCCC(=O)NCCl:

C-N: amino radical, [NH2] + [CH2]CC(=O)NCCl | 3.848
C-C: [CH2]N + [CH2]C(=O)NCCl | 3.625
C-C: [CH2]CN + O=[C]NCCl | 4.009
C-N: NCC[C]=O + [NH]CCl | 4.258
C-N: [NH]C(=O)CCN + [CH2]Cl | 4.183
C-Cl: [CH2]NC(=O)CCN + chlorine atom, [Cl] | 3.390
N-H: [NH]CCC(=O)NCCl + hydrogen atom, [H] | 4.379
C-H: N[CH]CC(=O)NCCl + hydrogen atom, [H] | 4.012
C-H: NC[CH]C(=O)NCCl + hydrogen atom, [H] | 4.149
N-H: NCCC(=O)[N]CCl + hydrogen atom, [H] | 4.818
C-H: NCCC(=O)N[CH]Cl + hydrogen atom, [H] | 4.096

C#CC(C)CCC1CC1:

C-C: [C]#C + C[CH]CCC1CC1 | 5.383
C-C: C#C[CH]CCC1CC1 + methyl radical, [CH3] | 3.415
C-C: C#C[CH]C + [CH2]CC1CC1 | 3.383
C-C: C#CC([CH2])C + [CH2]C1CC1 | 3.823
C-C: C#CC(C)C[CH2] + [CH]1CC1 | 4.280
C-H: [C]#CC(C)CCC1CC1 + hydrogen atom, [H] | 5.765
C-H: C#C[C](C)CCC1CC1 + hydrogen atom, [H] | 3.784
C-H: C#CC([CH2])CCC1CC1 + hydrogen atom, [H] | 4.472
C-H: C#CC(C)[CH]CC1CC1 + hydrogen atom, [H] | 4.348
C-H: C#CC(C)C[CH]C1CC1 + hydrogen atom, [H] | 4.217
C-H: C#CC(C)CC[C]1CC1 + hydrogen atom, [H] | 4.599
C-H: C#CC(C)CCC1[CH]C1 + hydrogen atom, [H] | 4.720

CC(Cl)C(N)=O:

C-C: methyl radical, [CH3] + NC(=O)[CH]Cl | 3.647
C-Cl: C[CH]C(N)=O + chlorine atom, [Cl] | 3.394
C-C: C[CH]Cl + N[C]=O | 3.649
C-N: CC(Cl)[C]=O + amino radical, [NH2] | 4.367
C-H: [CH2]C(Cl)C(N)=O + hydrogen atom, [H] | 4.459
C-H: C[C](Cl)C(N)=O + hydrogen atom, [H] | 3.903
N-H: CC(Cl)C([NH])=O + hydrogen atom, [H] | 4.952

C#CCCCC#C:

C-C: [C]#C + C#CCC[CH2] | 5.450
C-C: C#C[CH2] + C#CC[CH2] | 3.467
C-H: [C]#CCCCC#C + hydrogen atom, [H] | 5.774
C-H: C#C[CH]CCC#C + hydrogen atom, [H] | 3.889
C-H: C#CC[CH]CC#C + hydrogen atom, [H] | 4.407

C=CC=CCCC#N:

C-C: vinyl radical, [CH]=C + [CH]=CCCC#N | 5.022
C-C: [CH]=CC=C + [CH2]CC#N | 4.462
C-C: [CH2]C=CC=C + [CH2]C#N | 2.746
C-C: [CH2]CC=CC=C + [C]#N | 5.255
C-H: [CH]=CC=CCCC#N + hydrogen atom, [H] | 4.859
C-H: C=[C]C=CCCC#N + hydrogen atom, [H] | 4.378
C-H: C=C[C]=CCCC#N + hydrogen atom, [H] | 4.443
C-H: C=CC=[C]CCC#N + hydrogen atom, [H] | 4.755
C-H: C=CC=C[CH]CC#N + hydrogen atom, [H] | 3.484
C-H: C=CC=CC[CH]C#N + hydrogen atom, [H] | 4.054

CNc1nc(F)c(F)s1:

C-N: methyl radical, [CH3] + [NH]c1nc(F)c(F)s1 | 2.874
C-N: C[NH] + Fc1n[c]sc1F | 4.490
C-F: CNc1n[c]c(F)s1 + fluorine atom, [F] | 5.453
C-F: CNc1nc(F)[c]s1 + fluorine atom, [F] | 5.106
C-H: [CH2]Nc1nc(F)c(F)s1 + hydrogen atom, [H] | 3.998